# Isomers, calculated (isolated molecules, 298.15 K)

## C15H18O2 (±1.1 kJ/mol)

isomer,relative enthalpy (kJ/mol)
CC(=O)O[C@@H]1CCC=C[C@H]1Cc1ccccc1,0
CC(=O)O[C@@H]1CCC=C[C@@H]1Cc1ccccc1,3

## C14H16O2 (±1.1 kJ/mol)

isomer,relative enthalpy (kJ/mol)
C=C(CO/C=C/Cc1ccccc1)[C@@H]1CO1,0
C=C(CO/C=C\Cc1ccccc1)[C@@H]1CO1,1

## C11H21N3O2S3 (±1.2 kJ/mol)

isomer,relative enthalpy (kJ/mol)
O=S(=O)(N[C@@H]1SCC[C@H]2CCSC[C@@H]21)C1NCCN1,11
O=S(=O)(N[C@@H]1SCC[C@H]2CCSC[C@H]21)C1NCCN1,0
O=S(=O)(N[C@@H]1SCC[C@@H]2CCSC[C@@H]21)C1NCCN1,27
O=S(=O)(N[C@@H]1SCC[C@@H]2CCSC[C@H]21)C1NCCN1,2

## C9H6F3NO (±3 kJ/mol)

isomer,relative enthalpy (kJ/mol)
FC(F)(F)OC1=C[C@@H]1c1ccncc1,290
FC(F)(F)OC=C=Cc1ccncc1,194
O=C=C(Cc1ccncc1)C(F)(F)F,105
O=C=NCc1ccc(C(F)(F)F)cc1,0
O=C=C(CC(F)(F)F)c1ccncc1,86
FC(F)(F)OC#CCc1ccncc1,253

## C6H8O3S2 (±0.9 kJ/mol)

isomer,relative enthalpy (kJ/mol)
C[S@@](=O)c1ccc([S@@](C)=O)o1,1
C[S@](=O)c1ccc([S@@](C)=O)o1,0

## C7H12O2 (±0.8 kJ/mol)

isomer,relative enthalpy (kJ/mol)
CC/C=C/CC(=O)OC,0
CC/C=C\CC(=O)OC,5

## C10H17NOS (±1 kJ/mol)

isomer,relative enthalpy (kJ/mol)
C[C@@]12CC[C@H](S)[C@@H](C(N)=O)[C@@H]1CC2,0
C[C@@]12CC[C@@H](S)[C@@H](C(N)=O)[C@@H]1CC2,2
C[C@@]12CC[C@@H](S)[C@H](C(N)=O)[C@H]1CC2,33
C[C@@]12CC[C@@H](S)[C@@H](C(N)=O)[C@H]1CC2,43

## C11H11BrFN3O (±1.1 kJ/mol)

isomer,relative enthalpy (kJ/mol)
CO[C@@H](Br)[C@@H](C)c1ccnc2c(F)ncnc12,2
CO[C@@H](Br)[C@H](C)c1ccnc2c(F)ncnc12,0